Computed bond lengths and angles (gas phase, atoms numbered as in the SMILES, hydrogens last)

NS(=O)(=O)[C@]12CCS[C@H]1CC[C@H](Cl)C2

| bond | length (Å) |
| --- | --- |
| N1-S2 | 1.646 |
| S2=O3 | 1.431 |
| S2=O4 | 1.431 |
| S2-C5 | 1.795 |
| C5-C6 | 1.543 |
| C6-C7 | 1.522 |
| C7-S8 | 1.806 |
| S8-C9 | 1.819 |
| C9-C10 | 1.520 |
| C10-C11 | 1.533 |
| C11-C12 | 1.529 |
| C12-Cl13 | 1.795 |
| C12-C14 | 1.519 |
| C9-C5 | 1.562 |
| C14-C5 | 1.537 |

| angle | value (degrees) |
| --- | --- |
| N1-S2-O3 | 108.1 |
| N1-S2-O4 | 107.2 |
| N1-S2-C5 | 103.5 |
| O3-S2-O4 | 121.1 |
| O3-S2-C5 | 107.7 |
| O4-S2-C5 | 107.9 |
| S2-C5-C6 | 109.4 |
| S2-C5-C9 | 105.5 |
| S2-C5-C14 | 109.0 |
| C6-C5-C9 | 109.1 |
| C6-C5-C14 | 112.0 |
| C9-C5-C14 | 111.7 |
| C5-C6-C7 | 108.6 |
| C6-C7-S8 | 104.4 |

NS(=O)(=O)[C@]12CCS[C@H]1CC[C@@H](Cl)C2

| bond | length (Å) |
| --- | --- |
| N1-S2 | 1.646 |
| S2=O3 | 1.430 |
| S2=O4 | 1.431 |
| S2-C5 | 1.802 |
| C5-C6 | 1.533 |
| C6-C7 | 1.525 |
| C7-S8 | 1.819 |
| S8-C9 | 1.832 |
| C9-C10 | 1.527 |
| C10-C11 | 1.525 |
| C11-C12 | 1.514 |
| C12-Cl13 | 1.797 |
| C12-C14 | 1.521 |
| C9-C5 | 1.541 |
| C14-C5 | 1.535 |

| angle | value (degrees) |
| --- | --- |
| N1-S2-O3 | 107.6 |
| N1-S2-O4 | 107.3 |
| N1-S2-C5 | 103.1 |
| O3-S2-O4 | 120.9 |
| O3-S2-C5 | 107.9 |
| O4-S2-C5 | 108.6 |
| S2-C5-C6 | 108.5 |
| S2-C5-C9 | 107.9 |
| S2-C5-C14 | 110.8 |
| C6-C5-C9 | 105.8 |
| C6-C5-C14 | 110.8 |
| C9-C5-C14 | 112.8 |
| C5-C6-C7 | 107.0 |
| C6-C7-S8 | 106.3 |

NS(=O)(=O)[C@]12CCS[C@@H]1CC[C@H](Cl)C2

| bond | length (Å) |
| --- | --- |
| N1-S2 | 1.643 |
| S2=O3 | 1.431 |
| S2=O4 | 1.431 |
| S2-C5 | 1.821 |
| C5-C6 | 1.534 |
| C6-C7 | 1.545 |
| C7-S8 | 1.830 |
| S8-C9 | 1.805 |
| C9-C10 | 1.521 |
| C10-C11 | 1.545 |
| C11-C12 | 1.520 |
| C12-Cl13 | 1.792 |
| C12-C14 | 1.530 |
| C9-C5 | 1.532 |
| C14-C5 | 1.555 |

| angle | value (degrees) |
| --- | --- |
| N1-S2-O3 | 104.3 |
| N1-S2-O4 | 111.2 |
| N1-S2-C5 | 105.4 |
| O3-S2-O4 | 119.8 |
| O3-S2-C5 | 106.9 |
| O4-S2-C5 | 108.3 |
| S2-C5-C6 | 108.9 |
| S2-C5-C9 | 115.6 |
| S2-C5-C14 | 105.0 |
| C6-C5-C9 | 103.7 |
| C6-C5-C14 | 115.0 |
| C9-C5-C14 | 109.0 |
| C5-C6-C7 | 109.9 |
| C6-C7-S8 | 108.3 |

C=C(C)c1cccc(SC)c1

| bond | length (Å) |
| --- | --- |
| C1=C2 | 1.339 |
| C2-C3 | 1.503 |
| C2-C4 | 1.482 |
| C4:C5 | 1.394 |
| C5:C6 | 1.393 |
| C6:C7 | 1.383 |
| C7:C8 | 1.400 |
| C8-S9 | 1.759 |
| S9-C10 | 1.795 |
| C8:C11 | 1.390 |
| C11:C4 | 1.402 |

| angle | value (degrees) |
| --- | --- |
| C1-C2-C3 | 120.6 |
| C1-C2-C4 | 121.8 |
| C3-C2-C4 | 117.7 |
| C2-C4-C5 | 120.8 |
| C2-C4-C11 | 120.5 |
| C5-C4-C11 | 118.7 |
| C4-C5-C6 | 120.3 |
| C5-C6-C7 | 120.7 |
| C6-C7-C8 | 119.7 |
| C7-C8-S9 | 116.3 |
| C7-C8-C11 | 119.5 |
| S9-C8-C11 | 124.1 |
| C8-S9-C10 | 102.7 |
| C8-C11-C4 | 121.1 |

CNC(C)(C)C[P@](C)c1c[nH]cn1

| bond | length (Å) |
| --- | --- |
| C1-N2 | 1.455 |
| N2-C3 | 1.469 |
| C3-C4 | 1.526 |
| C3-C5 | 1.533 |
| C3-C6 | 1.533 |
| C6-P7 | 1.850 |
| P7-C8 | 1.837 |
| P7-C9 | 1.812 |
| C9:C10 | 1.370 |
| C10:N11 | 1.372 |
| N11:C12 | 1.361 |
| C12:N13 | 1.308 |
| N13:C9 | 1.388 |

| angle | value (degrees) |
| --- | --- |
| C1-N2-C3 | 116.4 |
| N2-C3-C4 | 108.9 |
| N2-C3-C5 | 113.5 |
| N2-C3-C6 | 106.7 |
| C4-C3-C5 | 109.2 |
| C4-C3-C6 | 107.9 |
| C5-C3-C6 | 110.4 |
| C3-C6-P7 | 116.1 |
| C6-P7-C8 | 97.6 |
| C6-P7-C9 | 100.5 |
| C8-P7-C9 | 98.9 |
| P7-C9-C10 | 126.3 |
| P7-C9-N13 | 124.2 |
| C10-C9-N13 | 109.5 |

COC#CN(Cc1nnns1)C(F)F

| bond | length (Å) |
| --- | --- |
| C1-O2 | 1.442 |
| O2-C3 | 1.299 |
| C3#C4 | 1.204 |
| C4-N5 | 1.359 |
| N5-C6 | 1.462 |
| C6-C7 | 1.501 |
| C7:N8 | 1.310 |
| N8:N9 | 1.356 |
| N9:N10 | 1.278 |
| N10:S11 | 1.675 |
| N5-C12 | 1.406 |
| C12-F13 | 1.373 |
| C12-F14 | 1.349 |
| S11:C7 | 1.699 |

| angle | value (degrees) |
| --- | --- |
| C1-O2-C3 | 113.4 |
| O2-C3-C4 | 177.2 |
| C3-C4-N5 | 171.0 |
| C4-N5-C6 | 116.9 |
| C4-N5-C12 | 117.2 |
| C6-N5-C12 | 117.6 |
| N5-C6-C7 | 113.2 |
| C6-C7-N8 | 121.3 |
| C6-C7-S11 | 127.4 |
| N8-C7-S11 | 111.3 |
| C7-N8-N9 | 111.6 |
| N8-N9-N10 | 115.6 |
| N9-N10-S11 | 111.2 |
| N10-S11-C7 | 90.3 |